Enthalpies of isomers (calculated, gas phase, 298.15 K, ±0.3 kcal/mol)

C19H37BN2O2

isomer: enthalpy above the lowest of these (kcal/mol)
- CN[C@@]1(B(O)O)CC[C@@H](C[C@@H]2CCCNCC2)C[C@H]2CCCC[C@@H]21: 0.0
- CN[C@@]1(B(O)O)CC[C@@H](C[C@H]2CCCNCC2)C[C@@H]2CCCC[C@@H]21: 1.7
- CN[C@@]1(B(O)O)CC[C@@H](C[C@@H]2CCCNCC2)C[C@H]2CCCC[C@H]21: 3.0
- CN[C@@]1(B(O)O)CC[C@@H](C[C@@H]2CCCNCC2)C[C@@H]2CCCC[C@H]21: 4.6

C15H22N2O2S

- C[C@@H]1[C@H]2CCN[C@@H]2CC[C@H]1S(=O)(=O)Nc1ccccc1: 0.0
- C[C@@H]1[C@H]2CCN[C@H]2CC[C@@H]1S(=O)(=O)Nc1ccccc1: 0.2
- C[C@@H]1[C@@H]2CCN[C@H]2CC[C@@H]1S(=O)(=O)Nc1ccccc1: 1.1
- C[C@@H]1[C@@H]2CCN[C@H]2CC[C@H]1S(=O)(=O)Nc1ccccc1: 2.0